**Computed conformers (isolated molecules, atoms numbered as in the SMILES, hydrogens last, from a machine-learned potential, ±0.1 kcal/mol)**

**O=C(CCCl)C[C@H](O)c1cccs1**

conformer: shape | ΔE (kcal/mol)
1: O1-C2-C3-C4 -44°; C2-C3-C4-Cl5 -68°; O1-C2-C6-C7 2°; C2-C6-C7-O8 -60°; C6-C7-O8-H21 63°; hydrogen bond O8-H···O1 2.10 Å | 0.00
2: O1-C2-C3-C4 5°; C2-C3-C4-Cl5 -180°; O1-C2-C6-C7 -69°; C2-C6-C7-O8 64°; C6-C7-O8-H21 -31°; hydrogen bond O8-H···O1 2.01 Å | 0.07
3: O1-C2-C3-C4 6°; C2-C3-C4-Cl5 -179°; O1-C2-C6-C7 11°; C2-C6-C7-O8 -63°; C6-C7-O8-H21 62°; hydrogen bond O8-H···O1 2.07 Å | 0.14
4: O1-C2-C3-C4 31°; C2-C3-C4-Cl5 71°; O1-C2-C6-C7 10°; C2-C6-C7-O8 -62°; C6-C7-O8-H21 60°; hydrogen bond O8-H···O1 2.06 Å | 0.24
5: O1-C2-C3-C4 -144°; C2-C3-C4-Cl5 60°; O1-C2-C6-C7 3°; C2-C6-C7-O8 -61°; C6-C7-O8-H21 63°; hydrogen bond O8-H···O1 2.09 Å | 0.85

**C=Cc1ccc(B(O)O)[nH]1**

1: C1-C2-C3-C4 178°; C5-C6-B7-O8 0°; C6-B7-O8-H16 0°; C6-B7-O9-H17 -180° | 0.00
2: C1-C2-C3-C4 1°; C5-C6-B7-O8 0°; C6-B7-O8-H16 0°; C6-B7-O9-H17 180° | 0.76
3: C1-C2-C3-C4 -179°; C5-C6-B7-O8 0°; C6-B7-O8-H16 180°; C6-B7-O9-H17 -179° | 3.18
4: C1-C2-C3-C4 -6°; C5-C6-B7-O8 -1°; C6-B7-O8-H16 179°; C6-B7-O9-H17 180° | 3.99

**CC(=O)c1nnc(NOC#Cc2ccnnn2)cc1CCO**

1: C1-C2-C4-N5 -23°; N6-C7-N8-O9 -143°; C7-N8-O9-C10 -121°; C18-C19-C20-C21 -84°; C19-C20-C21-O22 -54°; hydrogen bond O22-H···O3 1.95 Å | 0.00
2: C1-C2-C4-N5 -24°; N6-C7-N8-O9 -143°; C7-N8-O9-C10 -123°; C18-C19-C20-C21 -84°; C19-C20-C21-O22 -53°; hydrogen bond O22-H···O3 1.96 Å | 0.02
3: C1-C2-C4-N5 15°; N6-C7-N8-O9 141°; C7-N8-O9-C10 116°; C18-C19-C20-C21 92°; C19-C20-C21-O22 -63° | 0.89
4: C1-C2-C4-N5 -9°; N6-C7-N8-O9 -140°; C7-N8-O9-C10 -117°; C18-C19-C20-C21 -98°; C19-C20-C21-O22 -174° | 1.58

**C=CCC/N=C(/Cc1ccc(Cl)cc1)OC**

1: C1-C2-C3-C4 132°; C2-C3-C4-N5 -60°; C3-C4-N5-C6 -81°; N5-C6-C7-C8 -102°; C6-C7-C8-C9 47° | 0.00
2: C1-C2-C3-C4 -117°; C2-C3-C4-N5 68°; C3-C4-N5-C6 -145°; N5-C6-C7-C8 -101°; C6-C7-C8-C9 -139° | 0.01
3: C1-C2-C3-C4 -120°; C2-C3-C4-N5 -63°; C3-C4-N5-C6 176°; N5-C6-C7-C8 -105°; C6-C7-C8-C9 -139° | 0.23
4: C1-C2-C3-C4 -118°; C2-C3-C4-N5 -175°; C3-C4-N5-C6 -85°; N5-C6-C7-C8 -104°; C6-C7-C8-C9 -137° | 0.39
5: C1-C2-C3-C4 116°; C2-C3-C4-N5 180°; C3-C4-N5-C6 -85°; N5-C6-C7-C8 -105°; C6-C7-C8-C9 -139° | 0.41

**CC(=O)[C@H]1CN=NN1**

conformer: shape; ΔE (kcal/mol)
1: C1-C2-C4-C5 60°; 0.00
2: C1-C2-C4-C5 -77°; 0.99
3: C1-C2-C4-C5 -104°; 1.78
4: C1-C2-C4-C5 55°; 3.30

**CSC[C@H](CN)C(F)F**

conformer: shape | ΔE (kcal/mol)
1: C1-S2-C3-C4 -177°; S2-C3-C4-C5 -53°; C3-C4-C5-N6 -52°; C4-C5-N6-H18 -161°; C3-C4-C7-F8 -55° | 0.00
2: C1-S2-C3-C4 -72°; S2-C3-C4-C5 -68°; C3-C4-C5-N6 -67°; C4-C5-N6-H18 -92°; C3-C4-C7-F8 -67° | 0.52
3: C1-S2-C3-C4 74°; S2-C3-C4-C5 -166°; C3-C4-C5-N6 -48°; C4-C5-N6-H18 -71°; C3-C4-C7-F8 -174° | 1.07
4: C1-S2-C3-C4 98°; S2-C3-C4-C5 65°; C3-C4-C5-N6 63°; C4-C5-N6-H18 -168°; C3-C4-C7-F8 -56° | 1.24
5: C1-S2-C3-C4 -178°; S2-C3-C4-C5 -57°; C3-C4-C5-N6 -46°; C4-C5-N6-H18 68°; C3-C4-C7-F8 61° | 1.42